# Tautomeric equilibria, computed (isolated molecules, 298.15 K, ±1.4 to 4 kJ/mol)

tautomer A: tautomer B, ΔH (A to B) (kJ/mol), ΔG (A to B) (kJ/mol)
- C=CCCC(O)=CC#N: C=CCCC(=O)CC#N, -13, -13
- C=CCC=C(O)CC#N: C=CCCC(=O)CC#N, -34, -35
- CN(C)c1nc2cc(CN)ccc2[nH]1: CN(C)c1nc2ccc(CN)cc2[nH]1, 0, 0
- COC1=CC(=O)C(C(C)(C)C)O1: COc1cc(O)c(C(C)(C)C)o1, 61, 59
- CCCNC(O)C(=N)[N+](=O)[O-]: CCCNC(=O)C(N)[N+](=O)[O-], -113, -115
- CCCNC(=O)C(N)=[N+]([O-])O: CCCNC(=O)C(N)[N+](=O)[O-], -16, -17
- CCCN=C(O)C(N)[N+](=O)[O-]: CCCNC(=O)C(N)[N+](=O)[O-], -63, -66
- CCCNC(O)=C(N)[N+](=O)[O-]: CCCNC(=O)C(N)[N+](=O)[O-], -31, -36
- C#CCCC(N)=O: C#CCCC(=N)O, 49, 56
- C#CCC=C(N)O: C#CCCC(=N)O, -48, -46
- O=C=C(C=C(O)O)CCCO: O=C=C(CCCO)CC(=O)O, -87, -86
- CN(C)c1ccc2[nH]c(N)nc2c1: CN(C)c1ccc2nc(N)[nH]c2c1, 1, 0
- CN(C)c1ccc2[nH]c(=N)[nH]c2c1: CN(C)c1ccc2nc(N)[nH]c2c1, -26, -23
- NC(=O)N(C(O)=COCc1cnc2ccccc2n1)c1nnno1: NC(=O)N(C(=O)COCc1cnc2ccccc2n1)c1nnno1, -46, -45
- N=C(O)N(C(=O)COCc1cnc2ccccc2n1)c1nnno1: NC(=O)N(C(=O)COCc1cnc2ccccc2n1)c1nnno1, -85, -82
- N=C(O)N(C(O)=COCc1cnc2ccccc2n1)c1nnno1: NC(=O)N(C(=O)COCc1cnc2ccccc2n1)c1nnno1, -136, -133